Computed positions (Å), relaxed molecules. Atoms in the order of the SMILES, hydrogens last

CN(CCCO)C(=O)Cc1ccc(N)cc1:

atom x y z
C1 1.754 -2.175 1.510
N2 0.612 -1.308 1.732
C3 -0.354 -1.728 2.739
C4 -1.231 -2.889 2.284
C5 -2.063 -2.563 1.053
O6 -2.928 -1.468 1.256
C7 0.285 -0.293 0.890
O8 -0.771 0.322 0.992
C9 1.303 0.043 -0.192
C10 0.875 1.170 -1.084
C11 -0.216 1.035 -1.941
C12 -0.607 2.070 -2.774
C13 0.084 3.284 -2.768
N14 -0.274 4.309 -3.651
C15 1.174 3.428 -1.913
C16 1.558 2.381 -1.083
H17 2.642 -1.603 1.257
H18 1.572 -2.907 0.720
H19 1.955 -2.715 2.433
H20 -0.971 -0.867 2.981
H21 0.203 -2.008 3.634
H22 -1.901 -3.151 3.105
H23 -0.613 -3.768 2.076
H24 -2.688 -3.418 0.802
H25 -1.404 -2.381 0.195
H26 -2.381 -0.670 1.215
H27 2.255 0.289 0.285
H28 1.483 -0.861 -0.780
H29 -0.779 0.110 -1.949
H30 -1.455 1.942 -3.434
H31 -0.012 5.228 -3.335
H32 -1.241 4.288 -3.928
H33 1.726 4.360 -1.899
H34 2.406 2.516 -0.424

Bonds of each atom but hydrogen, with their lengths:
C1: N2 1.451, H17 1.086, H18 1.092, H19 1.088
N2: C1 1.451, C3 1.457, C7 1.359
C3: N2 1.457, C4 1.524, H20 1.087, H21 1.091
C4: C3 1.524, C5 1.521, H22 1.092, H23 1.094
C5: C4 1.521, O6 1.410, H24 1.088, H25 1.097
O6: C5 1.410, H26 0.968
C7: N2 1.359, O8 1.226, C9 1.523
O8: C7 1.226
C9: C7 1.523, C10 1.500, H27 1.093, H28 1.093
C10: C9 1.500, C11 1.394, C16 1.390
C11: C10 1.394, C12 1.385, H29 1.083
C12: C11 1.385, C13 1.397, H30 1.082
C13: C12 1.397, N14 1.399, C15 1.393
N14: C13 1.399, H31 1.007, H32 1.006
C15: C13 1.393, C16 1.390, H33 1.083
C16: C10 1.390, C15 1.390, H34 1.082

O=[N+]([O-])c1ccc(C2=C[C@H](c3cccs3)C2)cc1:

atom x y z
O1 5.283 2.308 2.397
N2 4.163 2.782 2.520
O3 3.882 3.727 3.243
C4 3.076 2.173 1.746
C5 3.365 1.100 0.920
C6 2.330 0.529 0.193
C7 1.027 1.025 0.291
C8 -0.041 0.405 -0.477
C9 -1.369 0.607 -0.595
C10 -1.566 -0.508 -1.603
C11 -2.458 -1.635 -1.213
C12 -3.289 -2.373 -2.011
C13 -3.956 -3.416 -1.310
C14 -3.619 -3.449 0.011
S15 -2.499 -2.214 0.410
C16 -0.018 -0.747 -1.460
C17 0.773 2.112 1.136
C18 1.794 2.693 1.868
H19 4.376 0.730 0.858
H20 2.530 -0.312 -0.456
H21 -2.071 1.293 -0.141
H22 -1.848 -0.166 -2.600
H23 -3.415 -2.172 -3.066
H24 -4.652 -4.103 -1.764
H25 -3.975 -4.122 0.773
H26 0.554 -0.580 -2.374
H27 0.234 -1.720 -1.040
H28 -0.231 2.504 1.217
H29 1.619 3.530 2.525

Bonds of each atom but hydrogen, with their lengths:
O1: N2 1.222
N2: O1 1.222, O3 1.223, C4 1.467
O3: N2 1.223
C4: N2 1.467, C5 1.385, C18 1.389
C5: C4 1.385, C6 1.388, H19 1.078
C6: C5 1.388, C7 1.398, H20 1.081
C7: C6 1.398, C8 1.454, C17 1.400
C8: C7 1.454, C9 1.348, C16 1.515
C9: C8 1.348, C10 1.516, H21 1.081
C10: C9 1.516, C11 1.489, C16 1.573, H22 1.091
C11: C10 1.489, C12 1.368, S15 1.724
C12: C11 1.368, C13 1.423, H23 1.081
C13: C12 1.423, C14 1.364, H24 1.078
C14: C13 1.364, S15 1.714, H25 1.077
S15: C11 1.724, C14 1.714
C16: C8 1.515, C10 1.573, H26 1.091, H27 1.089
C17: C7 1.400, C18 1.384, H28 1.081
C18: C4 1.389, C17 1.384, H29 1.078

C10 [C@H]: H22, C11, C16 anticlockwise seen from C9

C/C(=C\CC(=O)O)Cc1ccccc1:

atom x y z
C1 1.340 0.549 1.449
C2 0.683 1.109 0.223
C3 -0.301 2.014 0.215
C4 -0.958 2.637 1.402
C5 -2.430 2.317 1.468
O6 -3.053 1.670 0.668
O7 -2.999 2.864 2.563
C8 1.182 0.534 -1.077
C9 0.838 -0.932 -1.212
C10 -0.497 -1.342 -1.171
C11 -0.826 -2.686 -1.279
C12 0.176 -3.644 -1.422
C13 1.506 -3.246 -1.460
C14 1.832 -1.896 -1.356
H15 2.415 0.737 1.417
H16 0.954 0.965 2.375
H17 1.210 -0.534 1.481
H18 -0.702 2.318 -0.745
H19 -0.877 3.727 1.374
H20 -0.513 2.330 2.346
H21 -3.933 2.621 2.532
H22 0.746 1.091 -1.908
H23 2.267 0.649 -1.141
H24 -1.275 -0.601 -1.042
H25 -1.863 -2.989 -1.248
H26 -0.081 -4.691 -1.500
H27 2.290 -3.983 -1.570
H28 2.869 -1.589 -1.386

Bonds of each atom but hydrogen, with their lengths:
C1: C2 1.499, H15 1.092, H16 1.086, H17 1.091
C2: C1 1.499, C3 1.337, C8 1.507
C3: C2 1.337, C4 1.493, H18 1.084
C4: C3 1.493, C5 1.508, H19 1.093, H20 1.088
C5: C4 1.508, O6 1.203, O7 1.350
O6: C5 1.203
O7: C5 1.350, H21 0.966
C8: C2 1.507, C9 1.512, H22 1.091, H23 1.093
C9: C8 1.512, C10 1.397, C14 1.392
C10: C9 1.397, C11 1.388, H24 1.082
C11: C10 1.388, C12 1.394, H25 1.081
C12: C11 1.394, C13 1.389, H26 1.081
C13: C12 1.389, C14 1.393, H27 1.082
C14: C9 1.392, C13 1.393, H28 1.082

C2=C3 E: C8 and C4 on opposite sides

C[Si](C)(C)c1ccc(-c2ccncc2)[nH]1:

atom x y z
C1 2.635 -0.976 2.415
Si2 1.174 0.185 2.356
C3 0.297 0.184 3.999
C4 1.761 1.902 1.904
C5 -0.028 -0.364 1.046
C6 -1.034 -1.319 1.084
C7 -1.618 -1.408 -0.199
C8 -0.967 -0.499 -1.013
C9 -1.178 -0.159 -2.412
C10 -0.742 1.048 -2.961
C11 -0.966 1.307 -4.306
N12 -1.591 0.468 -5.135
C13 -2.015 -0.683 -4.603
C14 -1.834 -1.040 -3.275
N15 -0.021 0.122 -0.242
H16 2.314 -1.991 2.649
H17 3.153 -1.005 1.456
H18 3.353 -0.666 3.176
H19 -0.528 0.896 4.007
H20 -0.113 -0.803 4.220
H21 0.982 0.445 4.807
H22 2.268 1.913 0.937
H23 2.479 2.267 2.642
H24 0.933 2.610 1.863
H25 -1.320 -1.884 1.956
H26 -2.438 -2.038 -0.495
H27 -0.254 1.800 -2.355
H28 -0.632 2.241 -4.739
H29 -2.519 -1.360 -5.280
H30 -2.181 -1.999 -2.921
H31 0.628 0.806 -0.586

Bonds of each atom but hydrogen, with their lengths:
C1: Si2 1.867, H16 1.090, H17 1.090, H18 1.091
Si2: C1 1.867, C3 1.862, C4 1.870, C5 1.861
C3: Si2 1.862, H19 1.090, H20 1.091, H21 1.091
C4: Si2 1.870, H22 1.092, H23 1.092, H24 1.090
C5: Si2 1.861, C6 1.388, N15 1.377
C6: C5 1.388, C7 1.412, H25 1.078
C7: C6 1.412, C8 1.383, H26 1.076
C8: C7 1.383, C9 1.455, N15 1.369
C9: C8 1.455, C10 1.396, C14 1.397
C10: C9 1.396, C11 1.388, H27 1.082
C11: C10 1.388, N12 1.335, H28 1.082
N12: C11 1.335, C13 1.337
C13: N12 1.337, C14 1.387, H29 1.082
C14: C9 1.397, C13 1.387, H30 1.080
N15: C5 1.377, C8 1.369, H31 1.004

CCC(=O)C(=O)CN:

atom x y z
C1 -1.930 -1.239 1.881
C2 -0.868 -1.282 0.799
C3 -0.388 0.084 0.403
O4 -0.804 1.118 0.879
C5 0.700 0.151 -0.680
O6 1.158 -0.870 -1.138
C7 1.135 1.533 -1.121
N8 2.184 1.558 -2.115
H9 -2.790 -0.657 1.558
H10 -2.265 -2.245 2.124
H11 -1.545 -0.774 2.787
H12 0.007 -1.861 1.103
H13 -1.225 -1.777 -0.107
H14 1.439 2.091 -0.235
H15 0.250 2.054 -1.491
H16 3.021 1.129 -1.742
H17 1.919 0.987 -2.907

Bonds of each atom but hydrogen, with their lengths:
C1: C2 1.517, H9 1.087, H10 1.088, H11 1.089
C2: C1 1.517, C3 1.501, H12 1.092, H13 1.092
C3: C2 1.501, O4 1.212, C5 1.537
O4: C3 1.212
C5: C3 1.537, O6 1.209, C7 1.514
O6: C5 1.209
C7: C5 1.514, N8 1.445, H14 1.090, H15 1.092
N8: C7 1.445, H16 1.012, H17 1.012

CO[SiH2]Cl:

atom x y z
C1 1.190 0.508 0.460
O2 0.063 0.738 -0.375
Si3 -1.090 -0.372 -0.615
Cl4 -2.043 -0.817 1.144
H5 1.878 1.335 0.325
H6 0.887 0.460 1.506
H7 1.693 -0.422 0.190
H8 -2.061 0.208 -1.542
H9 -0.516 -1.638 -1.094

Bonds of each atom but hydrogen, with their lengths:
C1: O2 1.421, H5 1.084, H6 1.090, H7 1.091
O2: C1 1.421, Si3 1.618
Si3: O2 1.618, Cl4 2.049, H8 1.462, H9 1.470
Cl4: Si3 2.049